Computed electron affinities of radicals (gas phase, 298.15 K, machine-learned potential, ±0.5 kcal/mol):

radical: anion; electron affinity (kcal/mol)
- N#CC1CCCC1OP([O])(=O)O: N#CC1CCCC1OP(=O)([O-])O; 108.9
- N#CC1CCCC1[S]: N#CC1CCCC1[S-]; 61.1
- [NH]C(=O)C1CCCC1Br: [NH-]C(=O)C1CCCC1Br; 74.7
- [NH]C(=O)C1CCCC1C(F)(F)F: [NH-]C(=O)C1CCCC1C(F)(F)F; 74.3
- NC(=O)[C]1CCCC1C(F)(F)F: NC(=O)[C-]1CCCC1C(F)(F)F; 41.2